Computed positions (Å), a relaxed molecule. Atoms in the order of the SMILES, hydrogens last

O=C[C@@H](/C=C/Br)c1ccc(C(F)(F)F)cc1

24
O=C[C@@H](/C=C/Br)c1ccc(C(F)(F)F)cc1
O -2.569 1.664 -2.450
C -1.662 1.866 -1.685
C -1.599 1.336 -0.261
C -2.832 0.546 0.084
C -2.802 -0.614 0.728
Br -4.369 -1.552 1.176
C -0.299 0.596 -0.062
C 0.080 -0.402 -0.962
C 1.269 -1.095 -0.787
C 2.086 -0.797 0.299
C 3.395 -1.512 0.461
F 4.379 -0.887 -0.202
F 3.342 -2.761 -0.010
F 3.772 -1.582 1.741
C 1.720 0.190 1.204
C 0.530 0.884 1.019
H -0.785 2.469 -1.985
H -1.571 2.234 0.370
H -3.778 0.977 -0.217
H -1.900 -1.113 1.044
H -0.563 -0.642 -1.798
H 1.558 -1.867 -1.485
H 2.356 0.412 2.049
H 0.242 1.652 1.725

Double bonds: O1=C2, C4=C5
Aromatic bonds: C7:C8, C7:C16, C8:C9, C9:C10, C10:C15, C15:C16